Computed geometry (isolated molecules, Å, at the energy minimum)

42
C15H18N8S
S 3.6298 4.4548 -2.8952
C -1.2951 -2.8174 2.4086
C 1.0369 -1.7675 0.2791
H -1.9198 -5.3846 -0.3942
C -1.1054 -4.1712 2.6562
N 1.5212 -2.7986 0.0774
H -0.6855 -1.6411 -1.4303
H 2.4554 0.4488 0.0985
H 1.4591 0.2816 -1.3452
H -0.7788 -4.4956 3.6339
C -1.9597 -3.3181 0.1495
N 3.9571 5.6720 -0.7327
C 2.4525 3.7819 -0.4385
C 3.3205 4.6436 -1.2385
C -0.4592 2.1275 -0.6529
C -1.7409 -4.6675 0.3943
H 0.5498 -0.1922 1.5364
C 0.5111 -0.4098 0.4652
C -1.3122 -5.1006 1.6441
H -2.0217 -0.4961 1.7754
H -2.5463 0.1412 -2.3546
N 4.6297 5.7996 -2.8554
N -2.3787 -0.7361 -1.8820
H -0.7908 3.1615 -0.5509
N 4.6902 6.3055 -1.6817
H -1.3387 1.4878 1.2023
N -1.9171 -0.9945 0.9020
H -1.1472 -6.1520 1.8284
N 1.8373 2.8222 -0.9967
C 1.4421 0.5534 -0.2907
H 2.3834 4.0274 0.6234
C -0.9740 -0.2683 0.0312
H -2.3318 -2.9974 -0.8139
H 1.0322 2.3141 0.8856
C -1.3666 1.2063 0.1450
C -1.7121 -2.3788 1.1519
H -0.4917 1.8666 -1.7112
H -2.4020 1.3079 -0.1776
H -3.0465 -0.8202 -1.1193
N -1.0588 -0.7030 -1.3501
H -1.1058 -2.0917 3.1907
C 0.9782 1.9983 -0.1676

Structure: N#C[C@H]1C[C@@H](/N=C/c2nnns2)CC[C@]1(NN)Nc1ccccc1

15
C4H9NO
H 0.8556 -2.4541 -0.3427
C -1.1839 1.1116 -0.4158
N -0.6280 0.9928 0.9442
C 0.2737 0.9634 -0.2245
H -1.5595 2.0767 -0.7241
H -0.6983 -1.6471 -0.4798
H -1.7753 0.2649 -0.7303
H 1.9837 -0.2847 0.0070
H 1.2019 -0.3989 -1.5662
H -0.6009 1.8995 1.3920
C 1.0137 -0.3236 -0.4920
H 0.8542 1.8629 -0.3901
O 0.2022 -1.6527 1.3872
C 0.2941 -1.5792 -0.0196
H -0.2333 -0.8316 1.6546

Structure: OCC[C@H]1CN1

30
C11H12F4O3
C 1.9037 1.9091 -0.9203
C -0.4881 2.4815 1.4342
C -1.0921 -1.3168 3.0109
H 1.3723 -2.7779 -2.7992
O -0.5922 1.6008 0.3251
H 0.7400 0.3969 2.4019
H 1.9259 -1.2418 -0.9157
F -0.8697 -0.4953 4.0475
H 1.7272 1.3843 -1.8597
H -2.0092 0.4090 -1.1007
C 0.3988 -0.2336 1.5830
H -2.5566 -1.1264 -2.9944
C 0.9413 -1.2202 -1.3633
H 2.9460 2.2045 -0.8566
H -1.1201 3.3325 1.2009
H 1.0814 -1.0712 1.4591
F -2.3369 -1.7474 3.0869
C 0.6462 -2.0773 -2.4151
O -0.9265 -0.7071 1.8335
C -0.0098 -0.3180 -0.8889
C -1.5837 -1.1376 -2.5267
F -0.9121 -2.8422 -3.9930
C -1.2717 -0.2846 -1.4728
C 0.3509 0.5717 0.2858
H 1.2674 2.7925 -0.8811
H -0.8507 2.0106 2.3487
O 1.6684 1.0617 0.1970
C -0.6173 -2.0167 -2.9760
H 0.5386 2.8195 1.5763
F -0.2714 -2.3606 3.1727

Structure: COC(COC(F)(F)F)(OC)c1ccc(F)cc1